**Computed bonds broken and formed (isolated molecules, 298.15 K, bond dissociation enthalpies in kcal/mol, machine-learned potential, ±0.6 kcal/mol)**

O=C(O)c1ccc2ccc([N+](=O)[O-])cc2n1 + ClCl → Cl + O=C(O)c1ccc2c(Cl)cc([N+](=O)[O-])cc2n1; broken H-C in O=C(O)c1ccc2ccc([N+](=O)[O-])cc2n1 114.1, Cl-Cl in ClCl 57.8; formed H-Cl in Cl 103.0, C-Cl in O=C(O)c1ccc2c(Cl)cc([N+](=O)[O-])cc2n1 96.2; ΔH 171.9 - 199.2 = -27.3 kcal/mol

O=Cc1ccc2ccc(Br)cc2n1 + OO → Oc1ccc2ccc(Br)cc2n1 + O=CO; broken C-C in O=Cc1ccc2ccc(Br)cc2n1 93.0, O-O in OO 50.1; formed C-O in Oc1ccc2ccc(Br)cc2n1 115.4, C-O in O=CO 109.2; ΔH 143.1 - 224.6 = -81.5 kcal/mol